Conformers, computed (isolated molecules, atoms numbered as in the SMILES, hydrogens last, machine-learned potential, ±0.1 kcal/mol):

C[C@H](OS(C)(=O)=O)N(C)C:

conformer	shape	energy above the lowest (kcal/mol)
1	C1-C2-O3-S4 141°; C2-O3-S4-C5 -130°; C1-C2-N8-C9 57°	0.00
2	C1-C2-O3-S4 105°; C2-O3-S4-C5 -178°; C1-C2-N8-C9 -174°	0.13
3	C1-C2-O3-S4 84°; C2-O3-S4-C5 155°; C1-C2-N8-C9 55°	0.69
4	C1-C2-O3-S4 -79°; C2-O3-S4-C5 163°; C1-C2-N8-C9 44°	2.08

NC[SiH2]Cc1ccc(F)cc1:

conformer	shape	energy above the lowest (kcal/mol)
1	H12-N1-C2-Si3 179°; N1-C2-Si3-C4 -58°; C2-Si3-C4-C5 -57°; Si3-C4-C5-C6 88°	0.00
2	H12-N1-C2-Si3 -172°; N1-C2-Si3-C4 -55°; C2-Si3-C4-C5 -56°; Si3-C4-C5-C6 -74°	1.25
3	H12-N1-C2-Si3 -179°; N1-C2-Si3-C4 -77°; C2-Si3-C4-C5 49°; Si3-C4-C5-C6 78°	1.30
4	H12-N1-C2-Si3 -176°; N1-C2-Si3-C4 63°; C2-Si3-C4-C5 -179°; Si3-C4-C5-C6 -90°	1.33
5	H12-N1-C2-Si3 177°; N1-C2-Si3-C4 172°; C2-Si3-C4-C5 57°; Si3-C4-C5-C6 -96°	1.62